Electron affinities of radicals (computed, isolated molecules, 298.15 K, ±0.5 kcal/mol)

radical	anion	electron affinity (kcal/mol)
CC(C)(C)C(=O)[CH]CC(=O)c1ccccc1	CC(C)(C)C(=O)[CH-]CC(=O)c1ccccc1	56.0
CC(C)(C)C(=O)C[CH]C(=O)c1ccccc1	CC(C)(C)C(=O)C[CH-]C(=O)c1ccccc1	55.0
CC(C)C(=O)[CH]CC(=O)c1ccc([N+](=O)[O-])cc1	CC(C)C(=O)[CH-]CC(=O)c1ccc([N+](=O)[O-])cc1	64.8
CC(C)C(=O)C[CH]C(=O)c1ccc([N+](=O)[O-])cc1	CC(C)C(=O)C[CH-]C(=O)c1ccc([N+](=O)[O-])cc1	67.6
C[CH]C(=O)CCC(=O)c1ccc(C)cc1	C[CH-]C(=O)CCC(=O)c1ccc(C)cc1	46.4
CCC(=O)[CH]CC(=O)c1ccc(C)cc1	CCC(=O)[CH-]CC(=O)c1ccc(C)cc1	53.1
CCC(=O)C[CH]C(=O)c1ccc(C)cc1	CCC(=O)C[CH-]C(=O)c1ccc(C)cc1	54.6
CN(C)C(=O)[CH]CC(=O)Br	CN(C)C(=O)[CH-]CC(=O)Br	50.5
CN(C)C(=O)C[CH]C(=O)Br	CN(C)C(=O)C[CH-]C(=O)Br	68.3
CN(C)C(=O)[CH]CC(=O)CC#N	CN(C)C(=O)[CH-]CC(=O)CC#N	54.5
CN(C)C(=O)C[CH]C(=O)CC#N	CN(C)C(=O)C[CH-]C(=O)CC#N	54.8
CN(C)C(=O)CCC(=O)[CH]C#N	CN(C)C(=O)CCC(=O)[CH-]C#N	64.8
CN(C)C(=O)[CH]CC(=O)CO	CN(C)C(=O)[CH-]CC(=O)CO	48.4
CN(C)C(=O)C[CH]C(=O)CO	CN(C)C(=O)C[CH-]C(=O)CO	49.3
CN(C)C(=O)CCC(=O)[CH]O	CN(C)C(=O)CCC(=O)[CH-]O	41.2
CN(C)C(=O)CCC(=O)C[O]	CN(C)C(=O)CCC(=O)C[O-]	56.9